# Heats of reaction (computed, isolated molecules, 298.15 K, ±4 kJ/mol)

reaction: type; heat of reaction (kJ/mol)
O=S(=O)(NC1CCC2CCCNC21)c1cnnc2ccccc12 + ClCl (chlorine) = O=S(=O)(NC1CCC2CCCNC21)c1cnnc2cccc(Cl)c12 + Cl (hydrogen chloride): chlorination of the aromatic ring; -69
O=S(=O)(NC1CCC2CCCNC21)c1cnnc2ccccc12 + ClCl (chlorine) = O=S(=O)(NC1CCC2CC(Cl)CNC21)c1cnnc2ccccc12 + Cl (hydrogen chloride): chlorination of a saturated carbon; -117
O=S(=O)(NC1CCC2CCCNC21)c1cnnc2ccccc12 + O[N+](=O)[O-] (nitric acid) = O=[N+]([O-])c1cccc2c(S(=O)(=O)NC3CCC4CCCNC43)cnnc12 + O (water): nitration of the aromatic ring with nitric acid; -80
O=S(=O)(NC1CCC2CCCNC21)c1cnnc2ccccc12 + ClCl (chlorine) = O=S(=O)(NC1CCC2CCCNC21)c1cnnc2ccc(Cl)cc12 + Cl (hydrogen chloride): chlorination of the aromatic ring; -116
O=S(=O)(NC1CCC2CCCNC21)c1cnnc2ccccc12 + ClCl (chlorine) = O=S(=O)(NC1CC(Cl)C2CCCNC12)c1cnnc2ccccc12 + Cl (hydrogen chloride): chlorination of a saturated carbon; -120
O=S(=O)(NC1CCC2CCCNC21)c1cnnc2ccccc12 + O[N+](=O)[O-] (nitric acid) = O=[N+]([O-])c1ccc2c(S(=O)(=O)NC3CCC4CCCNC43)cnnc2c1 + O (water): nitration of the aromatic ring with nitric acid; -114
O=S(=O)(NC1CCCCC1)c1n[nH]cc1CO + ClCl (chlorine) = O=S(=O)(NC1CCCCC1)c1n[nH]c(Cl)c1CO + Cl (hydrogen chloride): chlorination of the aromatic ring; -112
O=S(=O)(NC1CCCCC1)c1n[nH]cc1CO = O=Cc1c[nH]nc1S(=O)(=O)NC1CCCCC1 + [H][H] (hydrogen): loss of hydrogen from the alcohol; 71
O=S(=O)(NC1CCCCC1)c1n[nH]cc1CO + C (methane) = CO (methanol) + Cc1c[nH]nc1S(=O)(=O)NC1CCCCC1: exchange of groups with methane; 27
O=S(=O)(NC1CCCCC1)c1n[nH]cc1CO + ClCl (chlorine) = O=S(=O)(NC1CCCCC1)c1n[nH]cc1C(O)Cl + Cl (hydrogen chloride): chlorination of a saturated carbon; -147
O=S(=O)(NC1CCCCC1)c1n[nH]cc1CO + O[N+](=O)[O-] (nitric acid) = O=[N+]([O-])c1[nH]nc(S(=O)(=O)NC2CCCCC2)c1CO + O (water): nitration of the aromatic ring with nitric acid; -96
O=S(=O)(NC1CCCCC1)c1n[nH]cc1CO + ClCl (chlorine) = O=S(=O)(NC1CCC(Cl)CC1)c1n[nH]cc1CO + Cl (hydrogen chloride): chlorination of a saturated carbon; -132
O=S(=O)(NC1CCCCCN1)c1c[nH]nn1 + ClCl (chlorine) = O=S(=O)(NC1CCCCCN1)c1nn[nH]c1Cl + Cl (hydrogen chloride): chlorination of the aromatic ring; -101
O=S(=O)(NC1CCCCCN1)c1c[nH]nn1 + O[N+](=O)[O-] (nitric acid) = O=[N+]([O-])c1[nH]nnc1S(=O)(=O)NC1CCCCCN1 + O (water): nitration of the aromatic ring with nitric acid; -80
O=S(=O)(NC1CCCCCN1)c1c[nH]nn1 + ClCl (chlorine) = O=S(=O)(NC1NCCCCC1Cl)c1c[nH]nn1 + Cl (hydrogen chloride): chlorination of a saturated carbon; -128
O=S(=O)(NC1CCCCCN1)c1c[nH]nn1 + ClCl (chlorine) = O=S(=O)(NC1CCCC(Cl)CN1)c1c[nH]nn1 + Cl (hydrogen chloride): chlorination of a saturated carbon; -130